# Reaction energies (computed, gas phase, 298.15 K, ±0.6 kcal/mol)

reaction	type	ΔH (kcal/mol)
C=CCC1CC1C=C[N+](=O)[O-] + C=CC=C (1,3-butadiene) = C=CCC1CC1C1CC=CCC1[N+](=O)[O-]	Diels-Alder reaction with 1,3-butadiene	-41.3
C=CCC=CC1CC1CCl + Cl (hydrogen chloride) = C=CCC(Cl)CC1CC1CCl	addition of hydrogen chloride to the C=C bond	-16.6
CC#CC1CC1C=CCC + C (methane) = C#CC1CC1C=CCC + CC (ethane)	exchange of groups with methane	7.6